## Computed reaction enthalpies from bond strengths (gas phase, 298.15 K, bond dissociation enthalpies in kJ/mol, from a machine-learned potential, ±3 kJ/mol)

1-(2-hydroxyethyl)naphthalene (OCCc1cccc2ccccc12) + chloromethane (CCl) -> Cc1cccc2cccc(CCO)c12 + hydrogen chloride (Cl): ΔH -14 kJ/mol
  broken: C-H in 1-(2-hydroxyethyl)naphthalene (OCCc1cccc2ccccc12) 467, C-Cl in chloromethane (CCl) 350
  formed: C-C in Cc1cccc2cccc(CCO)c12 400, H-Cl in hydrogen chloride (Cl) 431